Enthalpies of isomers of C16H21NO, computed (isolated molecules, 298.15 K, from a machine-learned potential, ±0.012 eV)

isomer	enthalpy above the lowest of these (eV)
O=C(Nc1ccccc1)[C@H]1CC[C@@H]2CCC[C@H]2C1	0.000
O=C(Nc1ccccc1)[C@H]1CC[C@H]2CCC[C@H]2C1	0.023
O=C(Nc1ccccc1)[C@H]1CC[C@@H]2CCC[C@@H]2C1	0.029
O=C(Nc1ccccc1)[C@H]1CC[C@H]2CCC[C@@H]2C1	0.048